## Computed conformers (gas phase, atoms numbered as in the SMILES, hydrogens last, from a machine-learned potential, ±0.4 kJ/mol)

### C[C@@H]1C[C@H](Cl)CC[C@@H]1Oc1ccccn1

| conformer | shape | relative energy (kJ/mol) |
| --- | --- | --- |
| 1 | C7-C8-O9-C10 80°; C8-O9-C10-C11 -177°; C1 on C2 equatorial; Cl5 on C4 equatorial; O9 on C8 axial | 0.0 |
| 2 | C7-C8-O9-C10 83°; C8-O9-C10-C11 180°; C1 on C2 equatorial; Cl5 on C4 equatorial; O9 on C8 axial | 0.1 |
| 3 | C7-C8-O9-C10 159°; C8-O9-C10-C11 177°; C1 on C2 axial; Cl5 on C4 axial; O9 on C8 equatorial | 14.0 |
| 4 | C7-C8-O9-C10 80°; C8-O9-C10-C11 -179°; C1 on C2 axial; Cl5 on C4 axial; O9 on C8 equatorial | 14.9 |

### C[C@@H]1C[C@H](Cl)CC[C@H]1Oc1ccccn1

| conformer | shape | relative energy (kJ/mol) |
| --- | --- | --- |
| 1 | C7-C8-O9-C10 -82°; C8-O9-C10-C11 -180°; C1 on C2 equatorial; Cl5 on C4 equatorial; O9 on C8 equatorial | 0.0 |
| 2 | C7-C8-O9-C10 -79°; C8-O9-C10-C11 179°; C1 on C2 axial; Cl5 on C4 axial; O9 on C8 axial | 12.4 |
| 3 | C7-C8-O9-C10 66°; C8-O9-C10-C11 180°; C1 on C2 equatorial; Cl5 on C4 equatorial; O9 on C8 equatorial | 12.7 |
| 4 | C7-C8-O9-C10 -162°; C8-O9-C10-C11 -180° | 22.4 |
| 5 | C7-C8-O9-C10 -79°; C8-O9-C10-C11 -180° | 23.0 |